## Geometry of COC(=O)c1ncc2nnsc2c1NC(=O)Nc1nnsn1, C9H6N8O3S2, computed (gas phase, Å, at the energy minimum)

Rotational constants (GHz): 0.351, 0.175, 0.123

28
C9H6N8O3S2
S -0.62 2.70 3.78
O 1.95 1.94 -1.32
N -0.10 4.23 3.48
N 3.01 -2.57 -2.60
N -0.38 -2.60 -1.26
S 3.40 -0.29 -1.66
C 1.30 1.81 -0.30
C 1.83 -2.20 -1.99
H 1.57 3.75 0.19
H -3.73 -1.70 1.49
C 1.85 -0.94 -1.38
C -0.36 -1.40 -0.64
C -1.61 -1.07 0.12
H -0.00 0.69 0.85
C 0.68 -3.00 -1.91
C 0.72 -0.52 -0.65
H 0.66 -3.98 -2.39
N 0.69 0.66 0.10
H -4.14 -0.44 0.31
N 1.15 2.91 0.55
N 3.91 -1.68 -2.48
H -4.61 -2.14 0.00
O -1.66 -0.24 1.01
O -2.66 -1.77 -0.28
N 0.52 4.27 2.34
C 0.53 3.02 1.77
C -3.87 -1.49 0.44
N -0.04 2.04 2.42